Computed dissociation curves (gas phase, molecules kept rigid in the shapes that they have in contact, zero with the same shapes far apart, ±0.004 eV)

C/C=C/C(=O)O and acetone, CC(C)=O, H···O:

distance (Å): energy (eV)
- 1.38: -0.142
- 1.58: -0.388
- 1.78: -0.439
- 1.98: -0.411
- 2.18: -0.356
- 2.48: -0.269
- 2.78: -0.197
- 3.28: -0.118
- 3.78: -0.072
- 4.78: -0.031
- 5.78: -0.014
- 7.78: -0.005

BCF and hydrogen bromide, Br, F···Br:

- 2.96: -0.050
- 3.16: -0.142
- 3.36: -0.161
- 3.56: -0.150
- 3.76: -0.129
- 4.06: -0.096
- 4.36: -0.069
- 4.86: -0.041
- 5.36: -0.025
- 6.36: -0.010
- 7.36: -0.005
- 9.36: -0.002

NC(=O)/C=N/O and bromomethane, CBr, H···Br:

- 2.24: -0.102
- 2.44: -0.227
- 2.64: -0.254
- 2.84: -0.239
- 3.04: -0.208
- 3.34: -0.160
- 3.64: -0.120
- 4.14: -0.075
- 4.64: -0.049
- 5.64: -0.023
- 6.64: -0.013
- 8.64: -0.006